**Enthalpies of isomers, computed (isolated molecules, 298.15 K)**

C15H13FO (±3 kJ/mol):

| isomer | ΔH relative to the lowest isomer listed (kJ/mol) |
| --- | --- |
| CC(=O)Cc1ccc(-c2ccc(F)cc2)cc1 | 0.0 |
| COc1ccc(/C=C/c2ccc(F)cc2)cc1 | 93.0 |
| Fc1ccc([C@@H]2O[C@@H]2Cc2ccccc2)cc1 | 116.8 |

C9H7N3 (±2 kJ/mol):

| isomer | ΔH relative to the lowest isomer listed (kJ/mol) |
| --- | --- |
| N#Cc1cccc2cc(N)[nH]c12 | 0.0 |
| N#Cc1cc2cccc(N)c2[nH]1 | 13.9 |
| N#Cc1ccc2c(N)c[nH]c2c1 | 21.5 |
| C=Cc1ccnc2cncnc12 | 75.7 |
| N#CCc1cccc(C=[N+]=[N-])c1 | 186.4 |
| C#CCc1nccc(CC#N)n1 | 214.9 |
| c1nnc2ccc3c(c2n1)CC3 | 218.6 |
| c1cc2ncc3c(c2nn1)CC3 | 229.1 |

C6H5F4NO2 (±1 kJ/mol):

| isomer | ΔH relative to the lowest isomer listed (kJ/mol) |
| --- | --- |
| O=C1NC(=O)[C@@H](C(F)(F)F)[C@@H]1CF | 0.0 |
| O=C1NC(=O)[C@H](C(F)(F)F)[C@@H]1CF | 17.7 |

C8H12N2O2S (±1 kJ/mol):

| isomer | ΔH relative to the lowest isomer listed (kJ/mol) |
| --- | --- |
| C#C[C@@H]1NCC[C@]1(C=C)S(N)(=O)=O | 0.0 |
| C#C[C@@H]1NCC[C@@]1(C=C)S(N)(=O)=O | 7.8 |

C11H20O2 (±2 kJ/mol):

| isomer | ΔH relative to the lowest isomer listed (kJ/mol) |
| --- | --- |
| CC(C)(C)[C@H]1CC[C@H](C(=O)O)CC1 | 0.0 |
| CC(C)[C@H]1CC[C@H](CC(=O)O)CC1 | 0.7 |
| CC(C)(C)[C@@H]1CC[C@@H](CC(=O)O)C1 | 13.8 |
| CC(=O)O[C@H]1CC[C@H](C(C)C)CC1 | 24.0 |
| CC(=O)O[C@@H]1CC[C@H](C(C)(C)C)C1 | 35.9 |
| COC(=O)[C@H]1CC[C@H](C(C)C)CC1 | 47.1 |
| COC(=O)[C@@H]1CC[C@H](C(C)(C)C)C1 | 58.4 |
| COC[C@H]1CC[C@H](CC(C)=O)CC1 | 123.6 |

C9H15N4O3PS2 (±1.2 kJ/mol):

| isomer | ΔH relative to the lowest isomer listed (kJ/mol) |
| --- | --- |
| CP(C)[C@@H]1CN(C(=O)c2ncsn2)C[C@H]1S(N)(=O)=O | 0.0 |
| CP(C)[C@@H]1CN(C(=O)c2ncsn2)C[C@@H]1S(N)(=O)=O | 5.0 |

C10H12N2O (±1 kJ/mol):

| isomer | ΔH relative to the lowest isomer listed (kJ/mol) |
| --- | --- |
| C/C(=C\c1ccc(N)cc1)C(N)=O | 0.0 |
| C/C(=C/c1ccc(N)cc1)C(N)=O | 2.4 |

C10H12O2 (±2 kJ/mol):

| isomer | ΔH relative to the lowest isomer listed (kJ/mol) |
| --- | --- |
| O=C(O)CCCc1ccccc1 | 0.0 |
| CC[C@@H](C(=O)O)c1ccccc1 | 1.8 |
| CCOC(=O)Cc1ccccc1 | 38.3 |
| CCC(=O)OCc1ccccc1 | 39.3 |
| COC(=O)Cc1ccc(C)cc1 | 40.5 |
| COC(=O)CCc1ccccc1 | 44.0 |
| Cc1ccc(CCOC=O)cc1 | 53.1 |
| O=COCCCc1ccccc1 | 61.2 |
| O=CCCCOc1ccccc1 | 132.0 |
| C=CCCC(=O)Cc1ccco1 | 198.8 |
| C#CC[C@@H](C)OC(=O)CC#CC | 360.8 |
| C#CCCC(=O)O[C@@H](C)CC#C | 366.4 |